**Bond lengths and angles (calculated, isolated molecules, atoms numbered as in the SMILES, hydrogens last)**

CNc1snnc1/N=N/c1cnc(C(C)C)[nH]1

{"bond": "C1-N2", "length_angstrom": 1.444}
{"bond": "N2-C3", "length_angstrom": 1.336}
{"bond": "C3:S4", "length_angstrom": 1.706}
{"bond": "S4:N5", "length_angstrom": 1.740}
{"bond": "N5:N6", "length_angstrom": 1.269}
{"bond": "N6:C7", "length_angstrom": 1.361}
{"bond": "C7-N8", "length_angstrom": 1.376}
{"bond": "N8=N9", "length_angstrom": 1.276}
{"bond": "N9-C10", "length_angstrom": 1.377}
{"bond": "C10:C11", "length_angstrom": 1.375}
{"bond": "C11:N12", "length_angstrom": 1.368}
{"bond": "N12:C13", "length_angstrom": 1.322}
{"bond": "C13-C14", "length_angstrom": 1.494}
{"bond": "C14-C15", "length_angstrom": 1.529}
{"bond": "C14-C16", "length_angstrom": 1.526}
{"bond": "C13:N17", "length_angstrom": 1.356}
{"bond": "C7:C3", "length_angstrom": 1.404}
{"bond": "N17:C10", "length_angstrom": 1.375}
{"bond": "C1-H18", "length_angstrom": 1.091}
{"bond": "C1-H19", "length_angstrom": 1.091}
{"bond": "C1-H20", "length_angstrom": 1.085}
{"bond": "N2-H21", "length_angstrom": 1.011}
{"bond": "C11-H22", "length_angstrom": 1.076}
{"bond": "C14-H23", "length_angstrom": 1.093}
{"bond": "C15-H24", "length_angstrom": 1.090}
{"bond": "C15-H25", "length_angstrom": 1.089}
{"bond": "C15-H26", "length_angstrom": 1.089}
{"bond": "C16-H27", "length_angstrom": 1.089}
{"bond": "C16-H28", "length_angstrom": 1.089}
{"bond": "C16-H29", "length_angstrom": 1.088}
{"bond": "N17-H30", "length_angstrom": 1.006}

{"angle": "C1-N2-C3", "value_degrees": 122.5}
{"angle": "N2-C3-S4", "value_degrees": 125.6}
{"angle": "N2-C3-C7", "value_degrees": 126.9}
{"angle": "S4-C3-C7", "value_degrees": 107.5}
{"angle": "C3-S4-N5", "value_degrees": 92.2}
{"angle": "S4-N5-N6", "value_degrees": 110.9}
{"angle": "N5-N6-C7", "value_degrees": 115.8}
{"angle": "N6-C7-N8", "value_degrees": 117.7}
{"angle": "N6-C7-C3", "value_degrees": 113.7}
{"angle": "N8-C7-C3", "value_degrees": 128.6}
{"angle": "C7-N8-N9", "value_degrees": 114.8}
{"angle": "N8-N9-C10", "value_degrees": 112.7}
{"angle": "N9-C10-C11", "value_degrees": 129.8}
{"angle": "N9-C10-N17", "value_degrees": 124.7}

CNc1snnc1[P@@](C)[C@@H](NC(=O)N[C@H]1CCOC1)OC

{"bond": "C1-N2", "length_angstrom": 1.447}
{"bond": "N2-C3", "length_angstrom": 1.352}
{"bond": "C3:S4", "length_angstrom": 1.707}
{"bond": "S4:N5", "length_angstrom": 1.704}
{"bond": "N5:N6", "length_angstrom": 1.285}
{"bond": "N6:C7", "length_angstrom": 1.364}
{"bond": "C7-P8", "length_angstrom": 1.815}
{"bond": "P8-C9", "length_angstrom": 1.831}
{"bond": "P8-C10", "length_angstrom": 1.865}
{"bond": "C10-N11", "length_angstrom": 1.430}
{"bond": "N11-C12", "length_angstrom": 1.373}
{"bond": "C12=O13", "length_angstrom": 1.221}
{"bond": "C12-N14", "length_angstrom": 1.372}
{"bond": "N14-C15", "length_angstrom": 1.452}
{"bond": "C15-C16", "length_angstrom": 1.540}
{"bond": "C16-C17", "length_angstrom": 1.542}
{"bond": "C17-O18", "length_angstrom": 1.430}
{"bond": "O18-C19", "length_angstrom": 1.417}
{"bond": "C10-O20", "length_angstrom": 1.413}
{"bond": "O20-C21", "length_angstrom": 1.419}
{"bond": "C7:C3", "length_angstrom": 1.392}
{"bond": "C19-C15", "length_angstrom": 1.519}
{"bond": "C1-H22", "length_angstrom": 1.085}
{"bond": "C1-H23", "length_angstrom": 1.090}
{"bond": "C1-H24", "length_angstrom": 1.093}
{"bond": "N2-H25", "length_angstrom": 1.008}
{"bond": "C9-H26", "length_angstrom": 1.089}
{"bond": "C9-H27", "length_angstrom": 1.090}
{"bond": "C9-H28", "length_angstrom": 1.088}
{"bond": "C10-H29", "length_angstrom": 1.095}
{"bond": "N11-H30", "length_angstrom": 1.009}
{"bond": "N14-H31", "length_angstrom": 1.007}
{"bond": "C15-H32", "length_angstrom": 1.090}
{"bond": "C16-H33", "length_angstrom": 1.088}
{"bond": "C16-H34", "length_angstrom": 1.089}
{"bond": "C17-H35", "length_angstrom": 1.092}
{"bond": "C17-H36", "length_angstrom": 1.087}
{"bond": "C19-H37", "length_angstrom": 1.087}
{"bond": "C19-H38", "length_angstrom": 1.095}
{"bond": "C21-H39", "length_angstrom": 1.086}
{"bond": "C21-H40", "length_angstrom": 1.092}
{"bond": "C21-H41", "length_angstrom": 1.091}

{"angle": "C1-N2-C3", "value_degrees": 120.8}
{"angle": "N2-C3-S4", "value_degrees": 124.6}
{"angle": "N2-C3-C7", "value_degrees": 127.6}
{"angle": "S4-C3-C7", "value_degrees": 107.8}
{"angle": "C3-S4-N5", "value_degrees": 92.9}
{"angle": "S4-N5-N6", "value_degrees": 110.4}
{"angle": "N5-N6-C7", "value_degrees": 116.3}
{"angle": "N6-C7-P8", "value_degrees": 124.4}
{"angle": "N6-C7-C3", "value_degrees": 112.7}
{"angle": "P8-C7-C3", "value_degrees": 122.9}
{"angle": "C7-P8-C9", "value_degrees": 100.8}
{"angle": "C7-P8-C10", "value_degrees": 98.8}
{"angle": "C9-P8-C10", "value_degrees": 99.9}
{"angle": "P8-C10-N11", "value_degrees": 113.5}

CNc1snnc1[P@@](C)[C@H](NC(=O)N[C@H]1CCOC1)OC

{"bond": "C1-N2", "length_angstrom": 1.446}
{"bond": "N2-C3", "length_angstrom": 1.352}
{"bond": "C3:S4", "length_angstrom": 1.706}
{"bond": "S4:N5", "length_angstrom": 1.703}
{"bond": "N5:N6", "length_angstrom": 1.286}
{"bond": "N6:C7", "length_angstrom": 1.364}
{"bond": "C7-P8", "length_angstrom": 1.813}
{"bond": "P8-C9", "length_angstrom": 1.832}
{"bond": "P8-C10", "length_angstrom": 1.877}
{"bond": "C10-N11", "length_angstrom": 1.438}
{"bond": "N11-C12", "length_angstrom": 1.385}
{"bond": "C12=O13", "length_angstrom": 1.220}
{"bond": "C12-N14", "length_angstrom": 1.371}
{"bond": "N14-C15", "length_angstrom": 1.454}
{"bond": "C15-C16", "length_angstrom": 1.524}
{"bond": "C16-C17", "length_angstrom": 1.522}
{"bond": "C17-O18", "length_angstrom": 1.427}
{"bond": "O18-C19", "length_angstrom": 1.430}
{"bond": "C10-O20", "length_angstrom": 1.406}
{"bond": "O20-C21", "length_angstrom": 1.420}
{"bond": "C7:C3", "length_angstrom": 1.394}
{"bond": "C19-C15", "length_angstrom": 1.529}
{"bond": "C1-H22", "length_angstrom": 1.090}
{"bond": "C1-H23", "length_angstrom": 1.086}
{"bond": "C1-H24", "length_angstrom": 1.093}
{"bond": "N2-H25", "length_angstrom": 1.008}
{"bond": "C9-H26", "length_angstrom": 1.087}
{"bond": "C9-H27", "length_angstrom": 1.088}
{"bond": "C9-H28", "length_angstrom": 1.089}
{"bond": "C10-H29", "length_angstrom": 1.093}
{"bond": "N11-H30", "length_angstrom": 1.008}
{"bond": "N14-H31", "length_angstrom": 1.009}
{"bond": "C15-H32", "length_angstrom": 1.086}
{"bond": "C16-H33", "length_angstrom": 1.088}
{"bond": "C16-H34", "length_angstrom": 1.089}
{"bond": "C17-H35", "length_angstrom": 1.095}
{"bond": "C17-H36", "length_angstrom": 1.088}
{"bond": "C19-H37", "length_angstrom": 1.092}
{"bond": "C19-H38", "length_angstrom": 1.090}
{"bond": "C21-H39", "length_angstrom": 1.092}
{"bond": "C21-H40", "length_angstrom": 1.090}
{"bond": "C21-H41", "length_angstrom": 1.086}

{"angle": "C1-N2-C3", "value_degrees": 121.2}
{"angle": "N2-C3-S4", "value_degrees": 124.6}
{"angle": "N2-C3-C7", "value_degrees": 127.4}
{"angle": "S4-C3-C7", "value_degrees": 108.0}
{"angle": "C3-S4-N5", "value_degrees": 92.6}
{"angle": "S4-N5-N6", "value_degrees": 110.8}
{"angle": "N5-N6-C7", "value_degrees": 116.0}
{"angle": "N6-C7-P8", "value_degrees": 123.9}
{"angle": "N6-C7-C3", "value_degrees": 112.6}
{"angle": "P8-C7-C3", "value_degrees": 123.5}
{"angle": "C7-P8-C9", "value_degrees": 100.5}
{"angle": "C7-P8-C10", "value_degrees": 99.0}
{"angle": "C9-P8-C10", "value_degrees": 100.1}
{"angle": "P8-C10-N11", "value_degrees": 114.8}